## Calculated enthalpies of isomers (isolated molecules, 298.15 K)

### C7H5F3 (±0.8 kJ/mol)

isomer,relative enthalpy (kJ/mol)
C#C/C=C/C(=C)C(F)(F)F,0
C#C/C=C\C(=C)C(F)(F)F,6

### C12H17NOS (±3 kJ/mol)

isomer,relative enthalpy (kJ/mol)
CC(C)(C)CNC(=O)c1cccc(S)c1,0
CSCC(=O)Nc1cccc(C(C)C)c1,9
CC(C)COC(=S)Cc1ccc(N)cc1,75